Computed positions (Å) and forces (meV/Å, ±9), distorted molecules. Atoms in the order of the SMILES, hydrogens last

CS[C@@H]1NC(=O)[C@@H]1C(=O)O:

Energy above the relaxed shape: 334 meV

17
positions, forces
C 2.180 -0.759 -1.322 1359 -195 2782
S 1.570 0.711 -0.436 577 -167 -81
C -0.162 0.597 -0.811 -503 98 1107
N -0.860 1.839 -0.325 169 -2408 -457
C -1.478 1.174 0.704 260 393 -177
O -2.052 1.580 1.679 -216 -226 354
C -1.069 -0.241 0.196 999 2815 -126
C -0.468 -1.138 1.202 2033 -2579 -885
O 0.279 -2.083 0.923 -1423 1870 231
O -0.814 -0.919 2.438 -477 321 1483
H 1.761 -1.656 -0.859 56 175 -109
H 3.294 -0.773 -1.187 -1067 94 -95
H 1.961 -0.701 -2.322 -552 188 -2379
H -0.306 0.334 -1.834 -245 69 -776
H -0.543 2.779 -0.421 53 520 143
H -1.889 -0.687 -0.276 -1159 -867 -798
H -1.388 -0.138 2.547 138 -101 -216

N#Cc1ccc(CC(=O)[C@@H](O)c2ccco2)cc1:

Energy above the relaxed shape: 10428 meV

29
positions, forces
N 2.892 -2.706 -3.847 -538 1260 1758
C 2.440 -1.911 -3.099 -790 -15 -2231
C 1.704 -0.834 -2.454 9710 -5829 8103
C 2.228 -0.549 -0.943 -4963 -297 -9199
C 1.646 0.331 -0.259 -3047 4671 4669
C 0.485 1.113 -0.610 2136 -2019 -4237
C -0.144 2.168 0.208 4832 3557 1224
C -1.511 1.908 0.364 -2712 -2358 2948
O -2.389 2.179 -0.364 -2945 2573 -4979
C -2.103 1.156 1.432 5747 -6205 9903
O -3.363 0.656 1.718 -1959 3851 -6237
C -1.192 -0.300 1.759 910 1341 589
C -0.333 -0.905 2.631 2379 4195 7036
C 0.216 -2.121 2.253 -2198 -615 -5514
C -0.485 -2.273 0.815 3763 2606 9211
O -1.202 -1.189 0.870 -4385 -1854 -9292
C 0.187 0.878 -1.993 -2804 4224 5916
C 0.845 -0.014 -2.717 -8073 2900 -10520
H 2.915 -1.155 -0.834 6908 -5165 2535
H 2.016 0.513 0.713 453 140 1237
H -0.165 3.237 -0.360 566 -2378 1241
H 0.556 2.270 1.258 -2393 -181 -2744
H -1.741 1.463 2.493 -224 997 -1619
H -3.722 1.167 0.819 -514 -2060 2820
H -0.088 -0.245 3.656 -296 -2239 -2596
H 1.039 -2.744 2.539 -76 108 726
H -0.489 -3.111 0.231 -811 -1268 -2034
H -0.694 1.469 -2.251 361 -436 -1151
H 0.391 -0.130 -3.846 968 499 2435